Computed geometry (gas phase, Å, at the energy minimum):

34
C11H13F2N5O3
H 2.800 -2.721 -0.944
O -5.589 0.652 1.923
C -3.930 -0.003 0.687
H 2.067 3.257 0.381
C -1.560 -0.325 0.798
C 1.762 -1.801 0.555
H 0.631 -0.427 1.757
H 3.705 -0.834 -1.983
C 0.861 -0.583 0.705
C 2.449 0.566 -0.999
C -4.262 0.440 1.924
H 1.365 2.990 -1.244
F 2.548 0.922 1.269
N -6.059 0.326 0.648
N 2.333 -1.842 -0.780
C -0.595 -1.198 -1.195
H -2.745 -0.666 -0.858
H -3.708 0.635 2.819
H 2.528 -1.741 1.340
H 3.131 1.416 -1.042
C 3.233 -0.729 -1.008
H 1.170 -2.699 0.723
H 0.378 3.686 0.055
O -1.490 0.032 1.956
C -0.849 -1.603 -2.301
C 1.593 0.695 0.265
H 4.022 -0.644 -0.246
N -2.733 -0.374 0.106
C 1.170 2.982 -0.173
O 0.685 1.709 0.245
N -5.080 -0.053 -0.055
N -0.441 -0.742 0.066
H -1.016 -1.949 -3.290
F 1.622 0.627 -2.103
SMILES: C#CN(C(=O)Nc1conn1)[C@H]1CNC[C@@H](F)[C@@]1(F)OC